Calculated geometry (gas phase, Å, at the energy minimum)

39
C12H24N2O
H -1.036 3.498 -0.587
H -0.628 2.617 -2.061
C -2.093 1.300 1.845
C -0.711 1.541 1.245
H -2.343 -1.957 1.797
H 2.866 2.345 -1.427
H 2.664 -4.750 -0.550
C 2.172 -3.942 -1.090
H -1.868 -1.250 -0.694
H 2.226 -2.581 0.585
H -3.575 -0.217 2.095
C -2.749 -0.013 1.413
H 1.247 4.039 -1.438
H 1.982 0.980 0.407
H -3.195 0.100 0.418
H 0.112 0.131 -1.829
H 0.664 -0.971 0.930
H 2.422 0.078 -1.055
H 0.742 -3.529 0.466
H 2.918 -3.410 -1.677
H -2.767 2.116 1.567
C -0.684 1.389 -0.288
N -1.843 -1.161 1.437
H -0.012 0.849 1.714
H -2.010 1.313 2.933
C 0.309 0.322 -0.769
H 1.440 -4.371 -1.772
N 1.896 2.060 -1.427
C 1.499 -2.998 -0.123
H 1.305 3.327 0.180
C 1.742 0.831 -0.660
C -1.239 -1.542 0.157
C -0.393 2.716 -0.999
H -1.679 1.078 -0.613
O 0.911 -1.950 -0.865
H -1.171 -2.629 0.137
H -0.377 2.541 1.531
C 0.189 -1.023 -0.057
C 1.065 3.123 -0.876
SMILES: CCO[C@@H]1CNCCC[C@H]2CCNC[C@H]21